## Calculated deprotonation enthalpies (isolated molecules, 298.15 K, ±0.02 eV)

### N#CC(Cl)CB(O)O

| ion formed | atom | deprotonation enthalpy (eV) |
| --- | --- | --- |
| N#CC(Cl)CB([O-])O | O | 14.814 |
| N#C[C-](Cl)CB(O)O | C | 15.334 |

### N#CCC(Cl)C#N

| ion formed | atom | deprotonation enthalpy (eV) |
| --- | --- | --- |
| N#CC[C-](Cl)C#N | C | 15.067 |

### N#CCC(Cl)CO

| ion formed | atom | deprotonation enthalpy (eV) |
| --- | --- | --- |
| N#CCC(Cl)C[O-] | O | 15.365 |

### N#CCCC(Cl)c1cccs1

| ion formed | atom | deprotonation enthalpy (eV) |
| --- | --- | --- |
| N#C[CH-]CC(Cl)c1cccs1 | C | 15.784 |